Computed heats of reaction (isolated molecules, 298.15 K, ±0.04 eV)

reaction                                                         type                                           ΔH (eV)
C#CCC(C=C)OCC=Cc1ccncc1 + O = C#CCC(C=C)OCC(O)Cc1ccncc1          addition of water to the C=C bond              -0.439
C#CCC(C=C)OCC=Cc1ccncc1 + ClCl = C#CCC(C=C)OCC=Cc1ccncc1Cl + Cl  chlorination of the aromatic ring              -1.201
C#CCC=CCOC(C=C)B(O)O + C=CC=C = C#CCC1CC=CCC1COC(C=C)B(O)O       Diels-Alder reaction with 1,3-butadiene        -1.696
C#CCC=CCOC(C=C)B(O)O + C=CC=C = C#CCC=CCOC(B(O)O)C1CC=CCC1       Diels-Alder reaction with 1,3-butadiene        -1.635
C#CCC=CCOC(C=C)c1ccc(N)cc1 + Cl = C#CCC=CCOC(CCCl)c1ccc(N)cc1    addition of hydrogen chloride to the C=C bond  -0.645
C#CCC=CCOC(C=C)c1ccc(N)cc1 + Br = C#CCC(Br)CCOC(C=C)c1ccc(N)cc1  addition of hydrogen bromide to the C=C bond   -0.798